Conformers of O[C@@H](Cl)[C@H](F)[C@H]1CCCc2nncnc2CC1, calculated (gas phase, atoms numbered as in the SMILES, hydrogens last, machine-learned potential, ±0.1 kcal/mol)

conformer: shape, relative energy (kcal/mol)
1: H18-O1-C2-Cl3 56°; O1-C2-C4-F5 177°; C2-C4-C6-C7 65°, 0.00
2: H18-O1-C2-Cl3 68°; O1-C2-C4-F5 76°; C2-C4-C6-C7 79°, 0.21
3: H18-O1-C2-Cl3 -73°; O1-C2-C4-F5 -54°; C2-C4-C6-C7 87°, 0.56
4: H18-O1-C2-Cl3 55°; O1-C2-C4-F5 173°; C2-C4-C6-C7 -80°, 1.37
5: H18-O1-C2-Cl3 -68°; O1-C2-C4-F5 -66°; C2-C4-C6-C7 -63°, 2.59